Calculated bonds broken and formed (isolated molecules, 298.15 K, bond dissociation enthalpies in kcal/mol, ±0.6 kcal/mol)

CC(C)CNC(=O)OCN + bromine (BrBr) -> CC(C)CNC(=O)OCBr + NBr: ΔH 17.1 kcal/mol
  broken: C-N in CC(C)CNC(=O)OCN 91.9, Br-Br in bromine (BrBr) 46.0
  formed: C-Br in CC(C)CNC(=O)OCBr 68.7, N-Br in NBr 52.1

CC(=O)NCC(=O)Nc1cccc(F)c1 + hydrogen chloride (Cl) -> CC(=O)NCCl + O=CNc1cccc(F)c1: ΔH 16.2 kcal/mol
  broken: C-C in CC(=O)NCC(=O)Nc1cccc(F)c1 84.4, Cl-H in hydrogen chloride (Cl) 103.0
  formed: C-Cl in CC(=O)NCCl 77.1, C-H in O=CNc1cccc(F)c1 94.1